**Reaction thermochemistry (calculated, isolated molecules, 298.15 K, ±0.03 eV)**

reaction	type	ΔH (eV)
C[Si](C)(C)COC(=O)OCS + ClCl (chlorine) → C[Si](C)(C)C(Cl)OC(=O)OCS + Cl (hydrogen chloride)	chlorination of a saturated carbon	-1.314
O=CCCC(=O)CF + NO (hydroxylamine) → O=C(CF)CCC=NO + O (water)	oxime formation	-0.505
C#CCC=Cc1cccc(C#C)c1 + ClCl (chlorine) → C#CCC=Cc1cccc(C#C)c1Cl + Cl (hydrogen chloride)	chlorination of the aromatic ring	-1.173
CC(=O)NCNC(=O)OC[N+](=O)[O-] + C (methane) → CC (ethane) + O=CNCNC(=O)OC[N+](=O)[O-]	exchange of groups with methane	0.458